Bonds broken and formed, computed (isolated molecules, 298.15 K, bond dissociation enthalpies in kJ/mol, ±2 kJ/mol)

COC(=O)c1ccc(C(C)(C)C)nc1 + F (hydrogen fluoride) -> CC(C)(C)F + COC(=O)c1cccnc1 (3-methoxycarbonylpyridine); broken C-C in COC(=O)c1ccc(C(C)(C)C)nc1 404.4, F-H in F (hydrogen fluoride) 570.3; formed C-F in CC(C)(C)F 488.6, C-H in COC(=O)c1cccnc1 (3-methoxycarbonylpyridine) 450.1; ΔH 974.7 - 938.7 = 36.0 kJ/mol

COC(=O)c1ccc(C(F)(F)F)nc1 + C (methane) -> CC (ethane) + O=C(O)c1ccc(C(F)(F)F)nc1; broken C-O in COC(=O)c1ccc(C(F)(F)F)nc1 375.7, C-H in C (methane) 438.0; formed C-C in CC (ethane) 376.5, O-H in O=C(O)c1ccc(C(F)(F)F)nc1 465.4; ΔH 813.7 - 841.9 = -28.2 kJ/mol

COC(=O)c1ccc(C)cn1 + N (ammonia) -> Cc1ccc(C(N)=O)nc1 + CO (methanol); broken C-O in COC(=O)c1ccc(C)cn1 419.6, N-H in N (ammonia) 448.6; formed C-N in Cc1ccc(C(N)=O)nc1 438.2, O-H in CO (methanol) 438.1; ΔH 868.2 - 876.3 = -8.1 kJ/mol

COC(=O)c1ccc(C)nc1 + N (ammonia) -> COC(=O)c1ccc(N)nc1 + C (methane); broken C-C in COC(=O)c1ccc(C)nc1 420.9, N-H in N (ammonia) 448.6; formed C-N in COC(=O)c1ccc(N)nc1 447.5, C-H in C (methane) 438.0; ΔH 869.5 - 885.5 = -16.0 kJ/mol

COC(=O)c1ccc(F)cn1 + OO (hydrogen peroxide) -> COC(=O)O + Oc1ccc(F)cn1; broken C-C in COC(=O)c1ccc(F)cn1 424.2, O-O in OO (hydrogen peroxide) 209.5; formed C-O in COC(=O)O 468.3, C-O in Oc1ccc(F)cn1 480.1; ΔH 633.7 - 948.4 = -314.7 kJ/mol

COC(=O)c1ccc(N(C)C)cn1 + [H][H] (hydrogen) -> COC=O (methyl formate) + CN(C)c1cccnc1 (3-dimethylaminopyridine); broken C-C in COC(=O)c1ccc(N(C)C)cn1 430.3, H-H in [H][H] (hydrogen) 435.4; formed C-H in COC=O (methyl formate) 415.9, C-H in CN(C)c1cccnc1 (3-dimethylaminopyridine) 453.1; ΔH 865.7 - 869.0 = -3.3 kJ/mol